# Reaction energies, calculated (isolated molecules, 298.15 K, from a machine-learned potential, ±3 kJ/mol)

reaction: type, ΔH (kJ/mol), Gibbs energy of reaction (kJ/mol)
Cc1sncc1[N+](=O)[O-] + O ⇌ Cc1ccns1 + O[N+](=O)[O-]: reverse of the nitration of the aromatic ring with nitric acid, 115.6, 107.6